Conformers (computed, isolated molecules, atoms numbered as in the SMILES, hydrogens last, ±0.4 kJ/mol)

**COC(=O)/C=C/[C@H]1C[C@@H]1c1ccc(F)cc1**

conformer,shape,relative energy (kJ/mol)
1,C1-O2-C3-O4 0°; O2-C3-C5-C6 180°; C5-C6-C7-C8 145°; C8-C9-C10-C11 -145°,0.00
2,C1-O2-C3-O4 0°; O2-C3-C5-C6 0°; C5-C6-C7-C8 147°; C8-C9-C10-C11 -130°,3.26
3,C1-O2-C3-O4 0°; O2-C3-C5-C6 180°; C5-C6-C7-C8 -24°; C8-C9-C10-C11 -150°,6.46
4,C1-O2-C3-O4 0°; O2-C3-C5-C6 -178°; C5-C6-C7-C8 4°; C8-C9-C10-C11 -131°,7.13

**COC(=O)/C=C\[C@H]1C[C@H]1c1ccc(F)cc1**

conformer,shape,relative energy (kJ/mol)
1,C1-O2-C3-O4 0°; O2-C3-C5-C6 -177°; C5-C6-C7-C8 149°; C8-C9-C10-C11 145°,0.00
2,C1-O2-C3-O4 1°; O2-C3-C5-C6 2°; C5-C6-C7-C8 148°; C8-C9-C10-C11 143°,7.66

**COC(=O)/C=C\[C@H]1C[C@@H]1c1ccc(F)cc1**

conformer,shape,relative energy (kJ/mol)
1,C1-O2-C3-O4 0°; O2-C3-C5-C6 -173°; C5-C6-C7-C8 162°; C8-C9-C10-C11 -108°,0.00
2,C1-O2-C3-O4 0°; O2-C3-C5-C6 -173°; C5-C6-C7-C8 160°; C8-C9-C10-C11 -105°,0.00
3,C1-O2-C3-O4 1°; O2-C3-C5-C6 9°; C5-C6-C7-C8 156°; C8-C9-C10-C11 -118°,7.85

**COC(=O)/C=C\[C@H]1C[C@@H]1c1ccco1**

conformer,shape,relative energy (kJ/mol)
1,C1-O2-C3-O4 0°; O2-C3-C5-C6 -179°; C5-C6-C7-C8 153°; C8-C9-C10-C11 -87°,0.00
2,C1-O2-C3-O4 0°; O2-C3-C5-C6 -176°; C5-C6-C7-C8 155°; C8-C9-C10-C11 -87°,0.01
3,C1-O2-C3-O4 1°; O2-C3-C5-C6 177°; C5-C6-C7-C8 146°; C8-C9-C10-C11 13°,1.00

**CO[C@H]1C[C@H]1/C=C/CCO**

conformer,shape,relative energy (kJ/mol)
1,C1-O2-C3-C4 -156°; C4-C5-C6-C7 -141°; C6-C7-C8-C9 108°; C7-C8-C9-O10 -62°; C8-C9-O10-H24 47°,0.00
2,C1-O2-C3-C4 83°; C4-C5-C6-C7 178°; C6-C7-C8-C9 90°; C7-C8-C9-O10 -64°; C8-C9-O10-H24 55°,2.86
3,C1-O2-C3-C4 -154°; C4-C5-C6-C7 -147°; C6-C7-C8-C9 -125°; C7-C8-C9-O10 -62°; C8-C9-O10-H24 -66°,7.41
4,C1-O2-C3-C4 -154°; C4-C5-C6-C7 -143°; C6-C7-C8-C9 3°; C7-C8-C9-O10 180°; C8-C9-O10-H24 180°,8.97

**CO[C@H]1C[C@@H]1/C=C/CCO**

conformer,shape,relative energy (kJ/mol)
1,C1-O2-C3-C4 -153°; C4-C5-C6-C7 8°; C6-C7-C8-C9 -108°; C7-C8-C9-O10 63°; C8-C9-O10-H24 -50°,0.00
2,C1-O2-C3-C4 82°; C4-C5-C6-C7 17°; C6-C7-C8-C9 -108°; C7-C8-C9-O10 64°; C8-C9-O10-H24 -49°,1.41
3,C1-O2-C3-C4 -152°; C4-C5-C6-C7 -95°; C6-C7-C8-C9 108°; C7-C8-C9-O10 -64°; C8-C9-O10-H24 48°,3.67
4,C1-O2-C3-C4 82°; C4-C5-C6-C7 -98°; C6-C7-C8-C9 -107°; C7-C8-C9-O10 64°; C8-C9-O10-H24 -47°,4.19
5,C1-O2-C3-C4 -153°; C4-C5-C6-C7 -97°; C6-C7-C8-C9 -119°; C7-C8-C9-O10 -63°; C8-C9-O10-H24 178°,8.59